## Bond dissociation enthalpies, calculated (gas phase, 298.15 K, ±1.9 kJ/mol)

### C1=CC(C2CCC2)C1

bond	radicals formed	bond dissociation enthalpy (kJ/mol)
C-C	[CH]1C=CC1 + [CH]1CCC1	341.8
C-H	[C]1=CC(C2CCC2)C1 + hydrogen atom, [H]	464.3
C-H	[C]1=CCC1C1CCC1 + hydrogen atom, [H]	464.8
C-H	C1=C[C](C2CCC2)C1 + hydrogen atom, [H]	371.5
C-H	C1=CC([C]2CCC2)C1 + hydrogen atom, [H]	408.8
C-H	[CH]1CCC1C1C=CC1 + hydrogen atom, [H]	418.7
C-H	[CH]1CC(C2C=CC2)C1 + hydrogen atom, [H]	417.3
C-H	[CH]1C=CC1C1CCC1 + hydrogen atom, [H]	380.5

### C#CCC(=O)OCS

bond	radicals formed	bond dissociation enthalpy (kJ/mol)
C-C	[C]#C + [CH2]C(=O)OCS	495.7
C-C	C#C[CH2] + O=[C]OCS	336.9
C-O	C#CC[C]=O + [O]CS	415.0
C-O	C#CCC([O])=O + [CH2]S	349.1
C-S	C#CCC(=O)O[CH2] + sulfanyl radical, [SH]	312.7
C-H	[C]#CCC(=O)OCS + hydrogen atom, [H]	559.9
C-H	C#C[CH]C(=O)OCS + hydrogen atom, [H]	358.1
C-H	C#CCC(=O)O[CH]S + hydrogen atom, [H]	407.1
S-H	C#CCC(=O)OC[S] + hydrogen atom, [H]	367.9

### CC=CC[SiH3]

bond	radicals formed	bond dissociation enthalpy (kJ/mol)
C-C	methyl radical, [CH3] + [CH]=CC[SiH3]	425.2
C-C	[CH]=CC + [CH2][SiH3]	414.0
C-Si	[CH2]C=CC + [SiH3]	301.0
C-H	[CH2]C=CC[SiH3] + hydrogen atom, [H]	361.5
C-H	C[C]=CC[SiH3] + hydrogen atom, [H]	453.6
C-H	CC=[C]C[SiH3] + hydrogen atom, [H]	449.0
C-H	CC=C[CH][SiH3] + hydrogen atom, [H]	354.3
Si-H	CC=CC[SiH2] + hydrogen atom, [H]	385.4

### OC1C=CNC=C1

bond	radicals formed	bond dissociation enthalpy (kJ/mol)
C-O	hydroxyl radical, [OH] + [CH]1C=CNC=C1	298.5
O-H	[O]C1C=CNC=C1 + hydrogen atom, [H]	449.0
C-H	O[C]1C=CNC=C1 + hydrogen atom, [H]	322.7
C-H	OC1[C]=CNC=C1 + hydrogen atom, [H]	477.3
C-H	OC1C=[C]NC=C1 + hydrogen atom, [H]	470.4
N-H	OC1C=C[N]C=C1 + hydrogen atom, [H]	362.0